Computed conformers (gas phase, atoms numbered as in the SMILES, hydrogens last, ±0.4 kJ/mol)

O=S(=O)(N[C@H]1CN[C@@H]2CCCC[C@@H]2CSC1)c1nnno1:

{"conformer": "1", "shape": "O1-S2-N4-C5 -169°; S2-N4-C5-C6 109°; O1-S2-C17-N18 -118°; N7 on C8 equatorial; C14 on C13 axial", "delta_e_kj_per_mol": 0.0}
{"conformer": "2", "shape": "O1-S2-N4-C5 30°; S2-N4-C5-C6 130°; O1-S2-C17-N18 -106°; N7 on C8 equatorial; C14 on C13 axial", "delta_e_kj_per_mol": 2.7}
{"conformer": "3", "shape": "O1-S2-N4-C5 166°; S2-N4-C5-C6 92°; O1-S2-C17-N18 102°; N7 on C8 equatorial; C14 on C13 axial", "delta_e_kj_per_mol": 11.3}

O=S(=O)(N[C@H]1CNC[C@H]2CCCC[C@H]21)c1ccccc1:

{"conformer": "1", "shape": "O1-S2-N4-C5 -53°; S2-N4-C5-C6 144°; O1-S2-C15-C16 -171°; N4 on C5 equatorial; C10 on C9 equatorial; C13 on C14 axial; C8 on C9 axial; C5 on C14 equatorial", "delta_e_kj_per_mol": 0.0}
{"conformer": "2", "shape": "O1-S2-N4-C5 -34°; S2-N4-C5-C6 89°; O1-S2-C15-C16 -176°; N4 on C5 equatorial; C10 on C9 equatorial; C13 on C14 axial; C8 on C9 axial; C5 on C14 equatorial", "delta_e_kj_per_mol": 5.0}
{"conformer": "3", "shape": "O1-S2-N4-C5 -163°; S2-N4-C5-C6 92°; O1-S2-C15-C16 137°; N4 on C5 equatorial; C10 on C9 equatorial; C13 on C14 axial; C8 on C9 axial; C5 on C14 equatorial", "delta_e_kj_per_mol": 5.0}
{"conformer": "4", "shape": "O1-S2-N4-C5 162°; S2-N4-C5-C6 151°; O1-S2-C15-C16 -140°; N4 on C5 equatorial; C10 on C9 equatorial; C13 on C14 axial; C8 on C9 axial; C5 on C14 equatorial", "delta_e_kj_per_mol": 5.2}
{"conformer": "5", "shape": "O1-S2-N4-C5 51°; S2-N4-C5-C6 102°; O1-S2-C15-C16 164°; N4 on C5 axial; C10 on C9 axial; C13 on C14 equatorial; C8 on C9 equatorial; C5 on C14 axial", "delta_e_kj_per_mol": 12.2}